## Electron affinities of radicals (computed, isolated molecules, 298.15 K, machine-learned potential, ±2 kJ/mol)

radical: anion | electron affinity (kJ/mol)
COc1cscc1C([O])=O: COc1cscc1C(=O)[O-] | 347.9
COc1cscc1[NH]: COc1cscc1[NH-] | 125.6
COc1cscc1[N]C(C)=O: COc1cscc1[N-]C(C)=O | 255.7
[CH2]C(=O)Nc1cscc1OC: [CH2-]C(=O)Nc1cscc1OC | 173.1
[CH2]C(=O)Oc1cscc1OC: [CH2-]C(=O)Oc1cscc1OC | 209.7
COc1cscc1[S]: COc1cscc1[S-] | 220.3